**Computed conformers of F[C@H]1CCN[C@H](/N=C\[C@H]2CSSC[C@@H]3CCNC[C@@H]32)C1 (isolated molecules, atoms numbered as in the SMILES, hydrogens last, machine-learned potential, ±0.4 kJ/mol)**

| conformer | shape | energy above the lowest (kJ/mol) |
| --- | --- | --- |
| 1 | N5-C6-N7-C8 108°; N7-C8-C9-C10 -54°; F1 on C2 axial; N7 on C6 equatorial; C13 on C14 equatorial; C9 on C19 axial | 0.0 |
| 2 | N5-C6-N7-C8 79°; N7-C8-C9-C10 103°; hydrogen bond N5-H···N17 2.14 Å | 7.6 |
| 3 | N5-C6-N7-C8 158°; N7-C8-C9-C10 126° | 14.6 |
| 4 | N5-C6-N7-C8 -44°; N7-C8-C9-C10 98° | 22.5 |
| 5 | N5-C6-N7-C8 -15°; N7-C8-C9-C10 123°; F1 on C2 axial; N7 on C6 equatorial; C13 on C14 equatorial; C9 on C19 axial | 22.9 |